A distorted molecule: calculated positions (Å) and forces (eV/Å, ±0.009); atoms in the order of the SMILES, hydrogens last

CN1CCN=N1

Energy above the relaxed shape: 6.292 eV

13
positions, forces
C -1.461 -1.263 -0.071 3.975 -5.633 6.753
N -0.320 -0.545 0.563 1.044 4.393 -1.085
C 0.839 -0.050 -0.433 -18.095 14.221 0.249
C 1.104 1.318 0.166 10.442 -6.683 -4.217
N 0.087 1.795 0.624 -14.049 1.727 7.483
N -0.773 0.889 1.058 1.570 0.917 -2.399
H -1.906 -1.053 -0.949 -1.484 1.599 -2.714
H -0.712 -2.294 -0.241 -2.786 2.187 -0.035
H -2.159 -1.617 0.914 1.526 1.170 -3.213
H 1.370 -0.660 -0.542 14.706 -15.285 -1.892
H 0.333 0.068 -1.495 0.671 -0.006 1.726
H 1.732 1.000 0.979 1.014 0.399 0.958
H 1.626 2.021 -0.381 1.468 0.990 -1.614